## Reaction energies (computed, isolated molecules, 298.15 K, ±3 kJ/mol)

reaction: ΔH (kJ/mol); ΔG (kJ/mol)
CS(=O)(=O)c1cccc(C(N)=O)n1 + chlorine (ClCl) ⇌ CS(=O)(=O)c1nc(C(N)=O)ccc1Cl + hydrogen chloride (Cl): -97; -95